## Conformers of CO[C@@]1([N+](=O)[O-])C[C@](Br)(S(N)(=O)=O)[C@@H](C=O)c2ccncc21, computed (gas phase, atoms numbered as in the SMILES, hydrogens last, machine-learned potential, ±0.4 kJ/mol)

| conformer | shape | energy above the lowest (kJ/mol) |
| --- | --- | --- |
| 1 | C1-O2-C3-N4 -74°; O2-C3-N4-O5 -7°; C7-C8-S10-N11 177°; C8-S10-N11-H28 117°; C8-C14-C15-O16 -128° | 0.00 |
| 2 | C1-O2-C3-N4 -74°; O2-C3-N4-O5 174°; C7-C8-S10-N11 -66°; C8-S10-N11-H28 -111°; C8-C14-C15-O16 -134° | 2.72 |
| 3 | C1-O2-C3-N4 -73°; O2-C3-N4-O5 -8°; C7-C8-S10-N11 62°; C8-S10-N11-H28 102°; C8-C14-C15-O16 -145° | 4.03 |
| 4 | C1-O2-C3-N4 -61°; O2-C3-N4-O5 97°; C7-C8-S10-N11 54°; C8-S10-N11-H28 121°; C8-C14-C15-O16 -138°; hydrogen bond N11-H···O5 2.20 Å | 5.71 |
| 5 | C1-O2-C3-N4 85°; O2-C3-N4-O5 170°; C7-C8-S10-N11 63°; C8-S10-N11-H28 102°; C8-C14-C15-O16 -148° | 7.87 |